# Computed dissociation curves (isolated molecules, molecules kept rigid in the shapes that they have in contact, zero with the same shapes far apart, machine-learned potential, ±0.004 eV)

## OB(O)[C@@H](O)Cl and FC(F)F (fluoroform), Cl···C

distance (Å): interaction energy (eV)
- 3.45: -0.114
- 3.65: -0.155
- 3.85: -0.165
- 4.05: -0.159
- 4.25: -0.146
- 4.55: -0.121
- 4.85: -0.097
- 5.35: -0.065
- 5.85: -0.043
- 6.85: -0.019
- 7.85: -0.010
- 9.85: -0.003

## C/C(O)=C/Cl and OC=O, Cl···O

- 2.90: -0.196
- 3.10: -0.303
- 3.30: -0.329
- 3.50: -0.312
- 3.70: -0.275
- 4.00: -0.211
- 4.30: -0.153
- 4.80: -0.084
- 5.30: -0.045
- 6.30: -0.013
- 7.30: -0.004
- 9.30: 0.000

## CCO (ethanol) and CC (ethane), C···C

- 3.33: -0.029
- 3.53: -0.074
- 3.73: -0.084
- 3.93: -0.078
- 4.13: -0.067
- 4.43: -0.049
- 4.73: -0.034
- 5.23: -0.018
- 5.73: -0.010
- 6.73: -0.004
- 7.73: -0.002
- 9.73: 0.000

## C=NCCl and Clc1ccccc1 (chlorobenzene), Cl···C

- 3.15: -0.102
- 3.35: -0.179
- 3.55: -0.197
- 3.75: -0.186
- 3.95: -0.165
- 4.25: -0.130
- 4.55: -0.099
- 5.05: -0.063
- 5.55: -0.042
- 6.55: -0.020
- 7.55: -0.011
- 9.55: -0.004

## C1CO1 (ethylene oxide) and C1CCOC1 (tetrahydrofuran), C···O

- 2.81: -0.073
- 3.01: -0.173
- 3.21: -0.194
- 3.41: -0.182
- 3.61: -0.158
- 3.91: -0.120
- 4.21: -0.089
- 4.71: -0.054
- 5.21: -0.034
- 6.21: -0.015
- 7.21: -0.008
- 9.21: -0.003

## N/C=C/C1CC1 and CC(=O)O (acetic acid), N···H

- 1.43: -0.174
- 1.63: -0.429
- 1.83: -0.484
- 2.03: -0.454
- 2.23: -0.394
- 2.53: -0.297
- 2.83: -0.217
- 3.33: -0.127
- 3.83: -0.076
- 4.83: -0.031
- 5.83: -0.014
- 7.83: -0.004